**Calculated reaction thermochemistry (gas phase, 298.15 K, ±1.8 to 4 kJ/mol)**

reaction: type | reaction enthalpy (kJ/mol)
COCC(CP(C)C)(OC)OC + methane, C -> CCOC + COC(CP(C)C)OC: exchange of groups with methane | 16
COCC(CS(C)(=O)=O)(OC)OC + methane, C -> dimethyl ether, COC + COC(C)(CS(C)(=O)=O)OC: exchange of groups with methane | 17
COCC(OC)(OC)C(=O)O + chlorine, ClCl -> COC(Cl)C(OC)(OC)C(=O)O + hydrogen chloride, Cl: chlorination of a saturated carbon | -129
COCC(OC)(OC)c1ccc(Cl)cc1 + nitric acid, O[N+](=O)[O-] -> COCC(OC)(OC)c1ccc(Cl)c([N+](=O)[O-])c1 + water, O: nitration of the aromatic ring with nitric acid | -101
COCCC(OC)OC + chlorine, ClCl -> COCCC(OC)OCCl + hydrogen chloride, Cl: chlorination of a saturated carbon | -135
COc1ccc(C(C)(OC)OC)cc1 + chlorine, ClCl -> COc1ccc(C(C)(OC)OC)cc1Cl + hydrogen chloride, Cl: chlorination of the aromatic ring | -117
COc1ccc(CC(OC)(OC)OC)cc1 + methane, C -> COC(C)(OC)OC + COc1ccc(C)cc1: exchange of groups with methane | 9
COc1ccc(CC(OC)OC)cc1 + nitric acid, O[N+](=O)[O-] -> COc1ccc(CC(OC)OC)cc1[N+](=O)[O-] + water, O: nitration of the aromatic ring with nitric acid | -106
isopropenylacetylene, C#CC(=C)C + hydrogen bromide, Br -> C#CC(C)(C)Br: addition of hydrogen bromide to the C=C bond | -60
C#CC(C)=C[SiH3] + hydrogen, [H][H] -> C=CC(C)=C[SiH3]: hydrogenation of the C#C bond to C=C | -174
C#CC(C)=Cc1ccc(C)cc1 + nitric acid, O[N+](=O)[O-] -> C#CC(C)=Cc1ccc(C)cc1[N+](=O)[O-] + water, O: nitration of the aromatic ring with nitric acid | -115
C#CC=C(C)C(=O)O -> C#CC=CC + carbon dioxide, O=C=O: loss of carbon dioxide | -17